**Reaction enthalpies from bond strengths, computed (gas phase, 298.15 K, bond dissociation enthalpies in kJ/mol, machine-learned potential, ±3 kJ/mol)**

Cc1ccc(-c2ccc(C(F)F)cc2)cc1 + Br (hydrogen bromide) → FC(F)Br + Cc1ccc(-c2ccccc2)cc1 ((4-methylphenyl)benzene); broken C-C in Cc1ccc(-c2ccc(C(F)F)cc2)cc1 444.4, Br-H in Br (hydrogen bromide) 364.7; formed C-Br in FC(F)Br 292.7, C-H in Cc1ccc(-c2ccccc2)cc1 ((4-methylphenyl)benzene) 472.5; ΔH 809.1 - 765.2 = 43.9 kJ/mol

Cc1ccc(-c2ccc(C)cc2)cc1 + ClCl (chlorine) → Cc1ccc(-c2ccc(CCl)cc2)cc1 + Cl (hydrogen chloride); broken C-H in Cc1ccc(-c2ccc(C)cc2)cc1 371.3, Cl-Cl in ClCl (chlorine) 242.0; formed C-Cl in Cc1ccc(-c2ccc(CCl)cc2)cc1 296.7, H-Cl in Cl (hydrogen chloride) 431.1; ΔH 613.3 - 727.8 = -114.5 kJ/mol